**Isomers (computed, isolated molecules, 298.15 K)**

C16H23NO3 (±0.9 kcal/mol):

isomer: enthalpy above the lowest of these (kcal/mol)
- COC(=O)c1cc(N[C@H]2CCC[C@@H](C)C2)cc(OC)c1: 0.0
- CC(C)(CC(=O)O)c1cccc(OC[C@H]2CCCN2)c1: 0.6
- C=C(C)O[C@H](Cc1cc(O)ccc1C(C)(C)C)C(N)=O: 4.3
- CC(=O)[C@H]1CCCN([C@@H](O)c2ccccc2CCO)C1: 11.1
- CC(=O)N[C@H]1CC[C@H]2OCCC[C@]21[C@H](C)c1ccoc1: 12.3
- CO[C@H]1CCCc2cc(NC3CCOCC3)ccc2O1: 23.2

C5H11ClSi (±0.3 kcal/mol):

- C[Si](C)(C)/C=C\Cl: 0.0
- C=CC[C@H](Cl)C[SiH3]: 29.2
- ClC[SiH2]CC1CC1: 31.5
- [SiH3][C@H]1CC[C@@H]1CCl: 34.8

C7H4BrFN2 (±0.5 kcal/mol):

- Fc1nc2ccc(Br)cc2[nH]1: 0.0
- Fc1ccc2nc(Br)[nH]c2c1: 2.3
- N#Cc1ccc(F)c(Br)c1N: 7.5